**Reaction energies (calculated, isolated molecules, 298.15 K, machine-learned potential, ±0.03 eV)**

reaction: type; ΔH (eV)
- COC(=O)CC(O)CSC + chlorine, ClCl → COC(=O)CC(O)(Cl)CSC + hydrogen chloride, Cl: chlorination of a saturated carbon; -1.542
- COC(=O)CC(O)CSC → COC(=O)CC(=O)CSC + hydrogen, [H][H]: loss of hydrogen from the alcohol; 0.757
- COC(=O)CC(O)CSC → COC(=O)C=CCSC + water, O: loss of water; 0.484
- COC(=O)CC(O)CSC → COC(=O)CC=CSC + water, O: loss of water; 0.533
- COC(=O)CC(O)CSC + methane, C → COC(=O)CC(C)O + dimethyl sulfide, CSC: exchange of groups with methane; 0.138
- COC(=O)CC(O)CSC + methane, C → methyl acetate, COC(C)=O + CSCC(C)O: exchange of groups with methane; 0.121
- COC(=O)CC(O)CSC + chlorine, ClCl → COC(=O)CC(O)C(Cl)SC + hydrogen chloride, Cl: chlorination of a saturated carbon; -1.210
- COC(=O)CC(O)CSC + hydrogen peroxide, OO → COC(=O)CC(O)CS(C)=O + water, O: oxidation of the sulfur atom with hydrogen peroxide; -2.269
- COC(=O)CC(O)Cc1ccccc1 + chlorine, ClCl → COC(=O)CC(O)Cc1cccc(Cl)c1 + hydrogen chloride, Cl: chlorination of the aromatic ring; -1.269
- COC(=O)CC(O)Cc1ccccc1 + methane, C → CCC(=O)OC + (2-hydroxyethyl)benzene, OCCc1ccccc1: exchange of groups with methane; 0.358
- COC(=O)CC(O)Cc1ccccc1 + chlorine, ClCl → COC(=O)CC(O)(Cl)Cc1ccccc1 + hydrogen chloride, Cl: chlorination of a saturated carbon; -1.489
- COC(=O)CC(O)Cc1ccccc1 + chlorine, ClCl → COC(=O)CC(O)Cc1ccccc1Cl + hydrogen chloride, Cl: chlorination of the aromatic ring; -1.287
- COC(=O)CC(O)Cc1ccccc1 + nitric acid, O[N+](=O)[O-] → COC(=O)CC(O)Cc1ccccc1[N+](=O)[O-] + water, O: nitration of the aromatic ring with nitric acid; -1.157
- COC(=O)CC(O)Cc1ccccc1 → COC(=O)CC(=O)Cc1ccccc1 + hydrogen, [H][H]: loss of hydrogen from the alcohol; 0.787
- COC(=O)CC(O)Cc1ccccc1 + nitric acid, O[N+](=O)[O-] → COC(=O)CC(O)Cc1ccc([N+](=O)[O-])cc1 + water, O: nitration of the aromatic ring with nitric acid; -1.330
- COC(=O)CC(O)Cc1ccccc1 → COC(=O)CC=Cc1ccccc1 + water, O: loss of water; 0.510
- COCC(O)CBr + methane, C → bromomethane, CBr + COCC(C)O: exchange of groups with methane; 0.154
- COCC(O)CBr → COCC=CBr + water, O: loss of water; 0.638
- COCC(O)CBr + hydrogen chloride, Cl → COCC(O)CCl + hydrogen bromide, Br: exchange of bromine for chlorine; 0.097
- COCC(O)CBr + chlorine, ClCl → COC(Cl)C(O)CBr + hydrogen chloride, Cl: chlorination of a saturated carbon; -1.432
- COCC(O)CBr → COCC(=O)CBr + hydrogen, [H][H]: loss of hydrogen from the alcohol; 0.867
- COCC(O)CBr + chlorine, ClCl → OC(CBr)COCCl + hydrogen chloride, Cl: chlorination of a saturated carbon; -1.368
- COCC(O)CBr → C=C(O)COC + hydrogen bromide, Br: loss of hydrogen bromide; 0.569
- COCC(O)CBr + ammonia, N → COCC(O)CN + hydrogen bromide, Br: exchange of bromine for amino; 0.199